**Vibrations (calculated, isolated molecules, harmonic)**

CC[N@@]1C[C@H]1C1CC1, C7H13N:

Frequencies (harmonic, cm-1): 66, 96, 180, 190, 246, 286, 341, 381, 482, 550, 736, 766, 811, 820, 837, 894, 935, 936, 992, 1002, 1050, 1054, 1077, 1097, 1118, 1126, 1139, 1173, 1192, 1204, 1226, 1238, 1307, 1322, 1333, 1386, 1416, 1464, 1474, 1496, 1505, 1511, 1521, 1525, 2987, 3044, 3064, 3099, 3121, 3123, 3129, 3142, 3148, 3182, 3199, 3229, 3243
Zero-point energy: 119.0 kcal/mol
Entropy at 298.15 K (vibrations below 60 cm^-1 counted as 60): 376.9 J/(mol K)
Rotational constants (GHz): 3.105, 1.568, 1.158

CC[N@@]1C[C@@H]1c1ccccc1, C10H13N:

Frequencies (harmonic, cm-1): 37, 75, 120, 153, 202, 238, 327, 371, 394, 411, 469, 536, 595, 626, 710, 754, 776, 809, 824, 861, 903, 931, 955, 990, 1000, 1005, 1018, 1048, 1057, 1090, 1111, 1111, 1122, 1161, 1172, 1194, 1211, 1243, 1271, 1318, 1328, 1353, 1387, 1420, 1429, 1487, 1497, 1501, 1509, 1520, 1536, 1632, 1656, 2956, 3043, 3070, 3105, 3114, 3120, 3132, 3168, 3181, 3190, 3199, 3205, 3207
Zero-point energy: 130.3 kcal/mol
Entropy at 298.15 K (vibrations below 60 cm^-1 counted as 60): 412.8 J/(mol K)
Rotational constants (GHz): 2.487, 0.596, 0.595

CC[N@@]1C[C@@H]1c1cccs1, C8H11NS:

Frequencies (harmonic, cm-1): 30, 77, 118, 146, 202, 239, 322, 370, 383, 468, 521, 578, 596, 705, 732, 762, 802, 820, 856, 866, 903, 919, 936, 999, 1049, 1055, 1094, 1103, 1112, 1119, 1150, 1178, 1216, 1256, 1281, 1317, 1386, 1388, 1420, 1427, 1490, 1497, 1501, 1508, 1519, 1583, 2958, 3044, 3072, 3108, 3117, 3121, 3131, 3213, 3216, 3233, 3256
Zero-point energy: 109.3 kcal/mol
Entropy at 298.15 K (vibrations below 60 cm^-1 counted as 60): 409.4 J/(mol K)
Rotational constants (GHz): 2.494, 0.641, 0.610

CC[N@@]1C[C@H]1c1cccs1, C8H11NS:

Frequencies (harmonic, cm-1): 28, 85, 128, 174, 214, 258, 296, 358, 450, 470, 510, 569, 631, 711, 716, 750, 762, 816, 843, 865, 875, 916, 954, 1005, 1048, 1064, 1083, 1100, 1122, 1125, 1161, 1176, 1194, 1269, 1315, 1320, 1388, 1391, 1412, 1419, 1483, 1497, 1501, 1511, 1517, 1580, 2994, 3043, 3069, 3110, 3121, 3129, 3153, 3205, 3213, 3226, 3254
Zero-point energy: 109.5 kcal/mol
Entropy at 298.15 K (vibrations below 60 cm^-1 counted as 60): 404.6 J/(mol K)
Rotational constants (GHz): 1.944, 0.848, 0.764

CN(C)[C@@H]1C[N@@]1N(C)C, C6H15N3:

Frequencies (harmonic, cm-1): 67, 109, 129, 181, 254, 258, 265, 279, 304, 316, 346, 388, 474, 484, 503, 558, 798, 816, 915, 945, 988, 1028, 1050, 1068, 1080, 1109, 1118, 1124, 1126, 1169, 1196, 1208, 1246, 1262, 1266, 1274, 1328, 1409, 1433, 1438, 1459, 1464, 1484, 1488, 1492, 1498, 1501, 1503, 1509, 1520, 1522, 2939, 2946, 2985, 2990, 3054, 3078, 3084, 3092, 3094, 3127, 3132, 3134, 3136, 3138, 3243
Zero-point energy: 135.7 kcal/mol
Entropy at 298.15 K (vibrations below 60 cm^-1 counted as 60): 411.2 J/(mol K)
Rotational constants (GHz): 3.263, 1.004, 0.831